Geometry and vibrations of COC(=O)[C@@H]1CCC[C@@H]1c1ccccc1, C13H16O2 (calculated, gas phase, Å, at the energy minimum):

Harmonic vibrations (cm^-1): 32, 41, 57, 85, 120, 152, 164, 222, 227, 250, 280, 335, 351, 406, 412, 500, 542, 625, 627, 652, 675, 710, 760, 797, 821, 838, 859, 888, 914, 927, 932, 965, 980, 988, 1005, 1019, 1026, 1040, 1053, 1084, 1096, 1122, 1172, 1172, 1185, 1203, 1206, 1213, 1222, 1237, 1252, 1294, 1299, 1310, 1336, 1344, 1351, 1355, 1398, 1411, 1479, 1487, 1491, 1493, 1496, 1504, 1514, 1535, 1630, 1653, 1780, 3029, 3045, 3059, 3062, 3071, 3100, 3106, 3113, 3127, 3145, 3167, 3177, 3180, 3190, 3200, 3207
Zero-point energy: 166.7 kcal/mol
Entropy at 298.15 K (vibrations below 60 cm^-1 counted as 60): 487.7 J/(mol K)
Rotational constants (GHz): 0.900, 0.528, 0.409

31
C13H16O2
C -1.9539 -1.2775 2.2059
O -1.6050 -0.0556 1.5472
C -1.6580 -0.1102 0.2090
O -2.0414 -1.0796 -0.4004
C -1.1252 1.1533 -0.4148
C -1.8473 1.4926 -1.7379
C -0.7845 1.4000 -2.8463
C 0.2672 0.4603 -2.2682
C 0.3703 0.9356 -0.8206
C 1.1760 0.0922 0.1321
C 1.8923 0.7115 1.1574
C 2.6085 -0.0337 2.0860
C 2.6207 -1.4219 2.0023
C 1.9170 -2.0514 0.9819
C 1.2012 -1.3015 0.0538
H -1.2812 -2.0727 1.8935
H -2.9773 -1.5566 1.9693
H -1.8433 -1.0777 3.2656
H -1.1964 1.9456 0.3268
H -2.6324 0.7597 -1.9129
H -2.3101 2.4765 -1.6939
H -1.2009 1.0502 -3.7890
H -0.3367 2.3791 -3.0254
H -0.0994 -0.5662 -2.3022
H 1.2258 0.5018 -2.7840
H 0.8207 1.9319 -0.8360
H 1.8831 1.7921 1.2289
H 3.1567 0.4680 2.8712
H 3.1767 -2.0062 2.7218
H 1.9249 -3.1300 0.9049
H 0.6521 -1.8095 -0.7262